# Calculated dissociation curves (isolated molecules, molecules kept rigid in the shapes that they have in contact, zero with the same shapes far apart, ±0.004 eV)

## [Cl-] and Oc1ccccc1, Cl···H

| distance (Å) | interaction energy (eV) |
| --- | --- |
| 1.58 | -0.734 |
| 1.78 | -1.077 |
| 1.98 | -1.153 |
| 2.18 | -1.109 |
| 2.38 | -1.017 |
| 2.68 | -0.859 |
| 2.98 | -0.713 |
| 3.48 | -0.522 |
| 3.98 | -0.389 |
| 4.98 | -0.233 |
| 5.98 | -0.145 |
| 7.98 | -0.074 |

## F/C=C/Br and N, Br···N

| distance (Å) | interaction energy (eV) |
| --- | --- |
| 3.43 | -0.117 |
| 3.63 | -0.158 |
| 3.83 | -0.168 |
| 4.03 | -0.161 |
| 4.23 | -0.146 |
| 4.53 | -0.117 |
| 4.83 | -0.090 |
| 5.33 | -0.055 |
| 5.83 | -0.033 |
| 6.83 | -0.013 |
| 7.83 | -0.005 |
| 9.83 | -0.001 |